Binding of pairs of molecules, calculated (isolated molecules, best geometry found, against the relaxed molecules far apart, ±0.004 eV):

pair	interaction energy (eV)	closest contact
C[SiH2]CC#N with ethanol (CCO)	-0.222	N···H 2.42 Å

21
C[SiH2]CC#N and CCO, interaction energy -0.222 eV
C 1.31 3.61 0.40
Si 0.18 2.53 -0.60
C 1.10 0.97 -1.15
C 1.65 0.26 -0.01
N 2.03 -0.30 0.93
H 2.18 3.92 -0.18
H 0.80 4.51 0.74
H 1.67 3.07 1.28
H -1.00 2.12 0.19
H -0.28 3.21 -1.83
H 1.91 1.24 -1.83
H 0.41 0.30 -1.66
C -1.85 -3.05 1.13
C -1.22 -2.96 -0.24
O -0.50 -1.75 -0.43
H -2.42 -3.97 1.23
H -2.51 -2.20 1.30
H -1.08 -3.04 1.91
H -1.99 -2.96 -1.01
H -0.57 -3.82 -0.42
H 0.19 -1.71 0.24